## Geometry, computed (isolated molecules, Å, at the energy minimum)

### C=C[C@@H]1C[C@H](NO)[C@@](OC(F)(F)F)(C(=O)OCF)N1, C9H12F4N2O4

31
C=C[C@@H]1C[C@H](NO)[C@@](OC(F)(F)F)(C(=O)OCF)N1 C9H12F4N2O4
C 1.953 2.042 -2.888
H -0.781 -2.539 0.064
O 1.282 1.782 -1.682
C 0.040 -1.279 1.598
H -0.333 -0.573 2.343
C 0.808 0.535 -1.551
C -1.061 -1.625 0.598
C -1.084 2.259 0.323
N 2.119 0.047 1.454
O 0.010 1.509 0.546
H 0.434 -2.154 2.107
C -3.101 -2.944 1.142
C 0.167 0.272 -0.192
H -4.074 -3.043 1.601
H 2.558 2.923 -2.706
F 1.041 2.328 -3.859
N -1.041 -0.463 -0.307
H -1.312 -0.663 -1.257
H 3.885 0.162 0.781
O 3.063 0.567 0.498
O 0.893 -0.327 -2.382
C 1.075 -0.607 0.709
F -1.477 2.249 -0.950
C -2.412 -1.807 1.207
F -0.798 3.509 0.662
H -2.818 -0.937 1.712
H 2.529 1.176 -3.199
H 1.537 -1.349 0.058
H 1.729 0.883 1.879
F -2.123 1.875 1.067
H -2.705 -3.808 0.623

Rotational constants (GHz): 0.477, 0.297, 0.263

### N#C[C@@](O)(C[SiH3])C1CC1, C6H11NOSi

20
N#C[C@@](O)(C[SiH3])C1CC1 C6H11NOSi
C 0.670 -1.133 0.734
C -1.021 -0.305 -0.832
H -0.887 -1.088 -2.896
C -1.700 -1.646 -0.896
H -1.452 -2.375 -0.138
Si 1.732 1.946 1.458
H 2.273 0.875 2.314
H 1.553 0.850 -0.758
H -1.596 0.548 -1.165
C -0.120 0.058 0.327
H -1.581 -0.146 1.598
H 0.239 1.986 -0.499
H 2.847 2.762 0.936
H -2.718 -1.674 -1.250
H 0.838 2.815 2.241
H 0.337 -1.800 -1.745
O -0.892 0.505 1.431
N 1.261 -2.081 1.035
C -0.611 -1.299 -1.874
C 0.830 1.202 -0.021

Rotational constants (GHz): 2.350, 0.909, 0.825